Conformers, calculated (isolated molecules, atoms numbered as in the SMILES, hydrogens last, from a machine-learned potential, ±0.4 kJ/mol)

**CO[C@@](C)(O[C@H]1CC[C@H]1F)S(=O)(=O)Nc1nccs1**

| conformer | shape | energy above the lowest (kJ/mol) |
| --- | --- | --- |
| 1 | C1-O2-C3-C4 24°; O2-C3-O5-C6 0°; C3-O5-C6-C7 -180°; O2-C3-S11-O12 -175°; C3-S11-N14-C15 -77° | 0.0 |
| 2 | C1-O2-C3-C4 -65°; O2-C3-O5-C6 -171°; C3-O5-C6-C7 156°; O2-C3-S11-O12 54°; C3-S11-N14-C15 77° | 5.1 |
| 3 | C1-O2-C3-C4 -44°; O2-C3-O5-C6 59°; C3-O5-C6-C7 -174°; O2-C3-S11-O12 -43°; C3-S11-N14-C15 -62° | 5.8 |
| 4 | C1-O2-C3-C4 -44°; O2-C3-O5-C6 58°; C3-O5-C6-C7 -173°; O2-C3-S11-O12 74°; C3-S11-N14-C15 69° | 8.1 |
| 5 | C1-O2-C3-C4 -162°; O2-C3-O5-C6 -71°; C3-O5-C6-C7 167°; O2-C3-S11-O12 171°; C3-S11-N14-C15 -65° | 13.8 |

**CCC/N=C(/C[S@@](C)=O)OC**

| conformer | shape | energy above the lowest (kJ/mol) |
| --- | --- | --- |
| 1 | C1-C2-C3-N4 -64°; C2-C3-N4-C5 176°; N4-C5-C6-S7 93°; C5-C6-S7-C8 -54°; N4-C5-O10-C11 178° | 0.0 |
| 2 | C1-C2-C3-N4 64°; C2-C3-N4-C5 179°; N4-C5-C6-S7 93°; C5-C6-S7-C8 -55°; N4-C5-O10-C11 179° | 1.1 |
| 3 | C1-C2-C3-N4 -69°; C2-C3-N4-C5 102°; N4-C5-C6-S7 89°; C5-C6-S7-C8 -68°; N4-C5-O10-C11 -176° | 1.1 |
| 4 | C1-C2-C3-N4 178°; C2-C3-N4-C5 86°; N4-C5-C6-S7 95°; C5-C6-S7-C8 -53°; N4-C5-O10-C11 173° | 1.4 |
| 5 | C1-C2-C3-N4 -177°; C2-C3-N4-C5 -87°; N4-C5-C6-S7 92°; C5-C6-S7-C8 -54°; N4-C5-O10-C11 -180° | 2.9 |